**Computed reaction energies (gas phase, 298.15 K, ±0.03 eV)**

| reaction | type | heat of reaction (eV) | ΔG (eV) |
| --- | --- | --- | --- |
| CC(=O)Oc1cccnc1C(F)(F)F + chlorine (ClCl) = O=C(CCl)Oc1cccnc1C(F)(F)F + hydrogen chloride (Cl) | chlorination of a saturated carbon | -0.965 | -0.924 |
| CC(=O)Oc1cccnc1C(F)(F)F + water (O) = acetic acid (CC(=O)O) + Oc1cccnc1C(F)(F)F | hydrolysis of the C(=O)-O bond | -0.151 | -0.197 |
| CC(=O)Oc1cccnc1C(F)(F)F + chlorine (ClCl) = CC(=O)Oc1ccc(Cl)nc1C(F)(F)F + hydrogen chloride (Cl) | chlorination of the aromatic ring | -1.270 | -1.244 |
| CC(=O)Oc1cccnc1C(F)(F)F + methane (C) = CC(=O)Oc1cccnc1C + fluoroform (FC(F)F) | exchange of groups with methane | -0.013 | -0.112 |
| CC(=O)Oc1cccnc1CN + chlorine (ClCl) = CC(=O)Oc1cccnc1C(N)Cl + hydrogen chloride (Cl) | chlorination of a saturated carbon | -1.490 | -1.456 |
| CC(=O)Oc1cccnc1CN + nitric acid (O[N+](=O)[O-]) = CC(=O)Oc1cc([N+](=O)[O-])cnc1CN + water (O) | nitration of the aromatic ring with nitric acid | -1.208 | -1.150 |
| CC(=O)Oc1cccnc1CN + water (O) = acetic acid (CC(=O)O) + NCc1ncccc1O | hydrolysis of the C(=O)-O bond | -0.283 | -0.321 |
| CC(=O)Oc1cccnc1CN + chlorine (ClCl) = NCc1ncccc1OC(=O)CCl + hydrogen chloride (Cl) | chlorination of a saturated carbon | -0.979 | -0.937 |
| CC(=O)Oc1cccnc1CO + water (O) = acetic acid (CC(=O)O) + OCc1ncccc1O | hydrolysis of the C(=O)-O bond | -0.112 | -0.153 |
| CC(=O)Oc1cccnc1CO + nitric acid (O[N+](=O)[O-]) = CC(=O)Oc1ccc([N+](=O)[O-])nc1CO + water (O) | nitration of the aromatic ring with nitric acid | -1.208 | -1.156 |
| CC(=O)Oc1cccnc1CO + chlorine (ClCl) = CC(=O)Oc1ccc(Cl)nc1CO + hydrogen chloride (Cl) | chlorination of the aromatic ring | -1.290 | -1.277 |
| CC(=O)Oc1cccnc1CO + chlorine (ClCl) = CC(=O)Oc1c(Cl)ccnc1CO + hydrogen chloride (Cl) | chlorination of the aromatic ring | -1.222 | -1.199 |